# Computed effects of one substituent (isolated molecules, 298.15 K, ±2 kJ/mol)

## Bond dissociation enthalpy

substituent: molecule; product; bond dissociation enthalpy (kJ/mol)
nitro: COCOC(=O)C[N+](=O)[O-]; COCOC(=O)[CH][N+](=O)[O-] + [H]; 413.8
methoxy: COCOC(=O)COC; CO[CH]C(=O)OCOC + [H]; 366.8
vinyl: C=CCC(=O)OCOC; C=C[CH]C(=O)OCOC + [H]; 340.5
bromo: COCOC(=O)CBr; COCOC(=O)[CH]Br + [H]; 390.4
cyclopropyl: COCOC(=O)CC1CC1; COCOC(=O)[CH]C1CC1 + [H]; 376.7
ethynyl: C#CCC(=O)OCOC; C#C[CH]C(=O)OCOC + [H]; 357.1
amino: COCOC(=O)CN; COCOC(=O)[CH]N + [H]; 337.5
phenyl: COCOC(=O)Cc1ccccc1; COCOC(=O)[CH]c1ccccc1 + [H]; 357.6
oxiranyl: COCOC(=O)CC1CO1; COCOC(=O)[CH]C1CO1 + [H]; 387.2
dimethoxyphosphoryl: COCOC(=O)CP(=O)(OC)OC; COCOC(=O)[CH]P(=O)(OC)OC + [H]; 414.0
H: COCOC(C)=O; [CH2]C(=O)OCOC + [H]; 412.2
methylsulfonyl: COCOC(=O)CS(C)(=O)=O; COCOC(=O)[CH]S(C)(=O)=O + [H]; 422.5

H: CC(=O)C(=O)CF; CC(=O)[C]=O + [CH2]F; 340.4
aminomethyl: NCCC(=O)C(=O)CF; NCCC(=O)[C]=O + [CH2]F; 340.0
cyclobutyl: O=C(CF)C(=O)CC1CCC1; O=[C]C(=O)CC1CCC1 + [CH2]F; 339.4
4-aminophenyl: Nc1ccc(CC(=O)C(=O)CF)cc1; Nc1ccc(CC(=O)[C]=O)cc1 + [CH2]F; 337.7
benzyl: O=C(CF)C(=O)CCc1ccccc1; O=[C]C(=O)CCc1ccccc1 + [CH2]F; 340.0
methoxymethyl: COCCC(=O)C(=O)CF; COCCC(=O)[C]=O + [CH2]F; 341.8

## Proton affinity

substituent: molecule; product; proton affinity (kJ/mol)
fluoro: N#CC1CCN(F)CC1; N#CC1CC[NH+](F)CC1; 852.2
cyano: N#CC1CCN(C#N)CC1; N#CC1CC[NH+](C#N)CC1; 788.5
ethyl: CCN1CCC(C#N)CC1; CC[NH+]1CCC(C#N)CC1; 947.9
nitro: N#CC1CCN([N+](=O)[O-])CC1; N#CC1CC[NH+]([N+](=O)[O-])CC1; 803.9
hydroxymethyl: N#CC1CCN(CO)CC1; N#CC1CC[NH+](CO)CC1; 926.1
methyl: CN1CCC(C#N)CC1; C[NH+]1CCC(C#N)CC1; 937.2
tert-butyl: CC(C)(C)N1CCC(C#N)CC1; CC(C)(C)[NH+]1CCC(C#N)CC1; 965.7
chloro: N#CC1CCN(Cl)CC1; N#CC1CC[NH+](Cl)CC1; 864.4
isopropyl: CC(C)N1CCC(C#N)CC1; CC(C)[NH+]1CCC(C#N)CC1; 957.6
hydroxy: N#CC1CCN(O)CC1; N#CC1CC[NH+](O)CC1; 884.8
dimethylamino: CN(C)N1CCC(C#N)CC1; CN(C)[NH+]1CCC(C#N)CC1; 934.6
bromo: N#CC1CCN(Br)CC1; N#CC1CC[NH+](Br)CC1; 879.3